Conformers (calculated, gas phase, atoms numbered as in the SMILES, hydrogens last, ±0.1 kcal/mol)

C(=N/c1ccc2c(c1)CCCC2)/[C@H]1CC[C@H]2CNCC[C@@H]21

conformer	shape	ΔE (kcal/mol)
1	C1-N2-C3-C4 -80°; N2-C1-C13-C14 130°; C15 on C16 equatorial; C13 on C21 equatorial	0.00
2	C1-N2-C3-C4 -71°; N2-C1-C13-C14 122°; C15 on C16 equatorial; C13 on C21 equatorial	0.07
3	C1-N2-C3-C4 -77°; N2-C1-C13-C14 131°; C15 on C16 equatorial; C13 on C21 equatorial	0.47
4	C1-N2-C3-C4 -106°; N2-C1-C13-C14 -89°; C15 on C16 equatorial; C13 on C21 equatorial	2.54

C(=N\c1ccc2c(c1)CCCC2)/[C@H]1CC[C@H]2CNCC[C@H]21

conformer	shape	ΔE (kcal/mol)
1	C1-N2-C3-C4 -138°; N2-C1-C13-C14 -8°; C15 on C16 axial; C13 on C21 equatorial	0.00
2	C1-N2-C3-C4 -45°; N2-C1-C13-C14 -5°; C15 on C16 axial; C13 on C21 equatorial	0.07
3	C1-N2-C3-C4 -45°; N2-C1-C13-C14 128°; C15 on C16 axial; C13 on C21 equatorial	0.26
4	C1-N2-C3-C4 -132°; N2-C1-C13-C14 133°; C15 on C16 axial; C13 on C21 equatorial	0.35
5	C1-N2-C3-C4 48°; N2-C1-C13-C14 132°; C15 on C16 axial; C13 on C21 equatorial	0.39

CS[C@H]1CCN(c2ccccc2)C1

conformer	shape	ΔE (kcal/mol)
1	C1-S2-C3-C4 70°; C5-N6-C7-C8 173°	0.00
2	C1-S2-C3-C4 178°; C5-N6-C7-C8 -6°	0.04
3	C1-S2-C3-C4 178°; C5-N6-C7-C8 172°	0.04
4	C1-S2-C3-C4 68°; C5-N6-C7-C8 -7°	0.19
5	C1-S2-C3-C4 -54°; C5-N6-C7-C8 -173°	0.41

CC(C)[C@H]1C[C@H]1/C=C/CCl

conformer	shape	ΔE (kcal/mol)
1	C1-C2-C4-C5 86°; C5-C6-C7-C8 -148°; C7-C8-C9-Cl10 -116°	0.00
2	C1-C2-C4-C5 82°; C5-C6-C7-C8 -14°; C7-C8-C9-Cl10 -115°	0.43
3	C1-C2-C4-C5 86°; C5-C6-C7-C8 -147°; C7-C8-C9-Cl10 1°	0.75
4	C1-C2-C4-C5 83°; C5-C6-C7-C8 -14°; C7-C8-C9-Cl10 117°	0.85
5	C1-C2-C4-C5 82°; C5-C6-C7-C8 -19°; C7-C8-C9-Cl10 0°	1.65